# Proton affinities, computed (isolated molecules, 298.15 K, from a machine-learned potential, ±0.5 kcal/mol)

## C=CC(=S)Cc1ccc(C(F)(F)F)cc1

| ion formed | atom | proton affinity (kcal/mol) |
| --- | --- | --- |
| C=CC(=[SH+])Cc1ccc(C(F)(F)F)cc1 | S | 204.9 |

## C=CCC(=S)COC(F)(F)F

| ion formed | atom | proton affinity (kcal/mol) |
| --- | --- | --- |
| C=CCC(=[SH+])COC(F)(F)F | S | 197.3 |

## C=CCC(C)=S

| ion formed | atom | proton affinity (kcal/mol) |
| --- | --- | --- |
| C=CCC(C)=[SH+] | S | 202.6 |

## C=CCCC(=S)C(N)=O

| ion formed | atom | proton affinity (kcal/mol) |
| --- | --- | --- |
| C=CCCC(=S)C(N)=[OH+] | O | 208.0 |
| C=CCCC(=[SH+])C(N)=O | S | 195.1 |

## C=CCCC(=S)CCO

| ion formed | atom | proton affinity (kcal/mol) |
| --- | --- | --- |
| C=CCCC(=[SH+])CCO | S | 207.1 |

## C=CCCC=S

| ion formed | atom | proton affinity (kcal/mol) |
| --- | --- | --- |
| C=CCCC=[SH+] | S | 199.4 |

## CC#CC(=S)COc1ccccc1

| ion formed | atom | proton affinity (kcal/mol) |
| --- | --- | --- |
| CC#CC(=[SH+])COc1ccccc1 | S | 209.0 |
| CC#CC(=S)C[OH+]c1ccccc1 | O | 202.8 |

## CC#CC(=S)Cc1ccc(OC)cc1

| ion formed | atom | proton affinity (kcal/mol) |
| --- | --- | --- |
| CC#CC(=[SH+])Cc1ccc(OC)cc1 | S | 211.8 |
| CC#CC(=S)Cc1ccc([OH+]C)cc1 | O | 188.5 |

## CC#CCC(=S)C1CCC1

| ion formed | atom | proton affinity (kcal/mol) |
| --- | --- | --- |
| CC#CCC(=[SH+])C1CCC1 | S | 205.9 |

## CC#CCC(=S)OC

| ion formed | atom | proton affinity (kcal/mol) |
| --- | --- | --- |
| CC#CCC(=[SH+])OC | S | 208.8 |
| CC#CCC(=S)[OH+]C | O | 184.0 |

## CC#CCC(=S)OC(C)=O

| ion formed | atom | proton affinity (kcal/mol) |
| --- | --- | --- |
| CC#CCC(=[SH+])OC(C)=O | S | 204.8 |
| CC#CCC(=S)OC(C)=[OH+] | O | 199.1 |

## CC#CCC(O)=S

| ion formed | atom | proton affinity (kcal/mol) |
| --- | --- | --- |
| CC#CCC(O)=[SH+] | S | 204.1 |
| CC#CCC([OH2+])=S | O | 176.0 |